**Calculated bonds broken and formed (isolated molecules, 298.15 K, bond dissociation enthalpies in kcal/mol, from a machine-learned potential, ±0.6 kcal/mol)**

C=C(C)CC#Cc1ccc(N)cc1 + chlorine, ClCl → NCl + C=C(C)CC#Cc1ccc(Cl)cc1: ΔH 4.0 kcal/mol
  broken: N-C in C=C(C)CC#Cc1ccc(N)cc1 104.6, Cl-Cl in chlorine, ClCl 57.8
  formed: N-Cl in NCl 61.3, C-Cl in C=C(C)CC#Cc1ccc(Cl)cc1 97.1

O=[N+]([O-])c1cncc(S)c1 + hydrogen sulfide, S → O=[N+]([O-])c1cc(S)cnc1S + hydrogen, [H][H]: ΔH 13.4 kcal/mol
  broken: C-H in O=[N+]([O-])c1cncc(S)c1 110.2, S-H in hydrogen sulfide, S 90.9
  formed: C-S in O=[N+]([O-])c1cc(S)cnc1S 83.6, H-H in hydrogen, [H][H] 104.1